Relaxed molecules: calculated positions (Å); atoms in no particular order

| atom | x (Å) | y (Å) | z (Å) |
| --- | --- | --- | --- |
| H1 | -0.823 | 1.268 | 1.448 |
| O2 | -2.342 | -1.290 | 1.576 |
| O3 | -0.100 | -1.582 | 2.231 |
| H4 | 0.787 | 0.517 | -3.159 |
| H5 | -0.418 | -0.205 | -2.098 |
| C6 | 0.628 | 0.090 | -2.171 |
| H7 | -1.396 | 0.616 | -0.066 |
| B8 | -1.042 | -0.884 | 1.556 |
| O9 | 1.650 | 0.101 | 0.968 |
| H10 | 2.055 | 1.358 | -1.146 |
| H11 | 1.241 | -0.805 | -2.084 |
| H12 | -2.452 | -2.073 | 2.121 |
| H13 | 0.404 | 2.009 | -1.206 |
| C14 | 0.735 | 0.517 | 0.277 |
| C15 | 0.999 | 1.102 | -1.085 |
| H16 | 0.768 | -1.174 | 2.092 |
| C17 | -0.694 | 0.436 | 0.746 |

SMILES: CCC(=O)CB(O)O

---

| atom | x (Å) | y (Å) | z (Å) |
| --- | --- | --- | --- |
| C1 | 0.003 | -2.582 | -2.256 |
| H2 | -1.971 | 3.142 | 1.862 |
| O3 | -0.070 | -2.541 | 0.859 |
| C4 | 1.697 | 0.147 | 0.352 |
| O5 | 0.826 | -0.514 | 1.172 |
| C6 | -1.455 | 1.313 | 0.937 |
| H7 | 0.813 | -1.874 | -2.401 |
| H8 | 2.880 | 0.796 | 1.993 |
| H9 | -0.226 | -3.078 | -3.196 |
| O10 | 1.842 | -0.141 | -0.803 |
| H11 | 1.700 | 1.971 | 1.423 |
| H12 | 0.269 | -3.323 | -1.509 |
| C13 | 2.418 | 1.218 | 1.104 |
| H14 | -2.206 | 0.824 | -1.023 |
| S15 | -1.512 | -1.720 | -1.790 |
| H16 | 3.167 | 1.668 | 0.461 |
| H17 | -0.901 | 0.957 | 1.794 |
| C18 | -1.556 | 0.463 | -0.233 |
| C19 | -2.043 | 2.518 | 0.984 |
| C20 | -0.994 | -0.752 | -0.427 |
| H21 | -2.610 | 2.897 | 0.145 |
| C22 | -0.073 | -1.392 | 0.549 |

SMILES: C=C/C=C(/SC)C(=O)OC(C)=O

---

| atom | x (Å) | y (Å) | z (Å) |
| --- | --- | --- | --- |
| H1 | 2.498 | 0.708 | 1.419 |
| H2 | 0.734 | 2.324 | 1.267 |
| H3 | 1.505 | -2.695 | -0.443 |
| C4 | -0.015 | -0.225 | 0.593 |
| C5 | -1.425 | 0.320 | 0.615 |
| C6 | 1.450 | -2.072 | 0.448 |
| H7 | 1.766 | 1.454 | -0.739 |
| H8 | 1.586 | -2.726 | 1.308 |
| H9 | -1.741 | 1.682 | -2.331 |
| C10 | -1.608 | 0.835 | -1.666 |
| H11 | -0.682 | 0.316 | -1.925 |
| N12 | 0.123 | -1.491 | 0.511 |
| H13 | 2.266 | -1.345 | 0.425 |
| H14 | -2.133 | -0.496 | 0.442 |
| H15 | -2.443 | 0.140 | -1.787 |
| O16 | -1.571 | 1.349 | -0.347 |
| H17 | -1.635 | 0.783 | 1.579 |
| Si18 | 1.325 | 1.134 | 0.633 |

SMILES: C/N=C(\[SiH3])COC

---

| atom | x (Å) | y (Å) | z (Å) |
| --- | --- | --- | --- |
| H1 | 0.677 | -2.694 | -2.978 |
| H2 | 2.272 | -0.272 | 1.405 |
| H3 | 0.681 | -0.289 | -0.220 |
| C4 | -1.705 | -0.342 | -1.379 |
| N5 | 0.015 | 0.230 | 0.325 |
| H6 | -1.987 | 0.737 | 0.543 |
| C7 | -1.274 | 0.416 | -0.202 |
| C8 | -0.786 | -1.253 | -2.016 |
| O9 | -0.352 | 1.511 | 2.158 |
| C10 | 1.849 | 0.618 | 1.866 |
| H11 | 1.919 | 0.543 | 2.946 |
| O12 | -1.385 | 1.059 | -1.469 |
| H13 | 2.425 | 1.486 | 1.547 |
| C14 | 0.407 | 0.840 | 1.490 |
| H15 | -2.756 | -0.573 | -1.502 |
| C16 | -0.001 | -2.019 | -2.514 |

SMILES: C#C[C@@H]1O[C@@H]1NC(C)=O